## Bond strengths of NC(=O)c1cccc(OCC(F)(F)F)c1, calculated (isolated molecules, 298.15 K, ±0.03 eV)

bond: radicals formed | bond dissociation enthalpy (eV)
C-O: NC(=O)c1cccc([O])c1 + [CH2]C(F)(F)F | 2.887
C-C: [CH2]Oc1cccc(C(N)=O)c1 + F[C](F)F | 4.130
C-H: NC(=O)c1cccc(O[CH]C(F)(F)F)c1 + hydrogen atom, [H] | 4.244
C-N: amino radical, [NH2] + O=[C]c1cccc(OCC(F)(F)F)c1 | 4.279
C-C: N[C]=O + FC(F)(F)COc1c[c]ccc1 | 4.384
C-O: NC(=O)c1c[c]ccc1 + [O]CC(F)(F)F | 4.443
N-H: [NH]C(=O)c1cccc(OCC(F)(F)F)c1 + hydrogen atom, [H] | 4.807
C-H: NC(=O)c1[c]ccc(OCC(F)(F)F)c1 + hydrogen atom, [H] | 4.856
C-H: NC(=O)c1[c]c(OCC(F)(F)F)ccc1 + hydrogen atom, [H] | 4.874
C-H: NC(=O)c1c[c]cc(OCC(F)(F)F)c1 + hydrogen atom, [H] | 4.906
C-H: NC(=O)c1cc[c]c(OCC(F)(F)F)c1 + hydrogen atom, [H] | 4.933
C-F: NC(=O)c1cccc(OC[C](F)F)c1 + fluorine atom, [F] | 5.513